Electron affinities of radicals (calculated, gas phase, 298.15 K, from a machine-learned potential, ±1.9 kJ/mol)

| radical | anion | electron affinity (kJ/mol) |
| --- | --- | --- |
| O=Cc1ncccc1[S] | O=Cc1ncccc1[S-] | 277 |
| [O]Cc1ccccn1 | [O-]Cc1ccccn1 | 209 |
| [O]Cc1cccnc1 | [O-]Cc1cccnc1 | 228 |
| [O]c1ccccn1 | [O-]c1ccccn1 | 261 |
| [O]c1cccnc1 | [O-]c1cccnc1 | 246 |
| [O]c1cccnc1Br | [O-]c1cccnc1Br | 281 |